Computed isomers (gas phase, 298.15 K):

C12H10S2 (±0.6 kcal/mol)

| isomer | enthalpy above the lowest of these (kcal/mol) |
| --- | --- |
| S/C=C/c1cccc(-c2cccs2)c1 | 0.0 |
| C=C(/C=C/c1cccs1)c1cccs1 | 15.2 |
| C(=CCc1cccs1)=Cc1cccs1 | 32.8 |

C13H22N6 (±0.3 kcal/mol)

| isomer | enthalpy above the lowest of these (kcal/mol) |
| --- | --- |
| c1ncnc(NC[C@H]2CCN[C@@H]3NCCC[C@H]3C2)n1 | 0.0 |
| c1ncnc(NC[C@H]2CCN[C@H]3NCCC[C@H]3C2)n1 | 0.6 |
| c1ncnc(NC[C@H]2CCN[C@@H]3NCCC[C@@H]3C2)n1 | 2.6 |
| c1ncnc(NC[C@H]2CCN[C@H]3NCCC[C@@H]3C2)n1 | 3.2 |

C6H6N2O3 (±0.2 kcal/mol)

| isomer | enthalpy above the lowest of these (kcal/mol) |
| --- | --- |
| CC(=O)CC(=O)O/N=C/C#N | 0.0 |
| CC(=O)CC(=O)O/N=C\C#N | 0.9 |

C9H12O3 (±0.2 kcal/mol)

| isomer | enthalpy above the lowest of these (kcal/mol) |
| --- | --- |
| C=CO[C@H](C=C)/C=C/C(=O)OC | 0.0 |
| C=CO[C@H](C=C)/C=C\C(=O)OC | 0.2 |